**Conformers of CC(=O)[C@]1(N)C[C@H]([C@@H](N[P@@](C)[C@@H](F)CO)C(=O)CN)C1, computed (isolated molecules, atoms numbered as in the SMILES, hydrogens last, ±0.4 kJ/mol)**

conformer	shape	ΔE (kJ/mol)
1	C1-C2-C4-N5 48°; C2-C4-N5-H24 76°; C6-C7-C8-N9 -49°; C7-C8-N9-P10 -141°; C8-N9-P10-C11 178°	0.0
2	C1-C2-C4-N5 -41°; C2-C4-N5-H24 166°; C6-C7-C8-N9 70°; C7-C8-N9-P10 -106°; C8-N9-P10-C11 107°	2.2
3	C1-C2-C4-N5 166°; C2-C4-N5-H24 47°; C6-C7-C8-N9 174°; C7-C8-N9-P10 -161°; C8-N9-P10-C11 84°	4.4
4	C1-C2-C4-N5 -54°; C2-C4-N5-H24 59°; C6-C7-C8-N9 -50°; C7-C8-N9-P10 -139°; C8-N9-P10-C11 171°	6.6
5	C1-C2-C4-N5 164°; C2-C4-N5-H24 46°; C6-C7-C8-N9 173°; C7-C8-N9-P10 -75°; C8-N9-P10-C11 150°	18.3